**Computed effects of one substituent (isolated molecules, 298.15 K, ±0.02 eV)**

Bond dissociation enthalpy:

substituent,molecule,product,bond dissociation enthalpy (eV)
4-(trifluoromethyl)phenyl,COC(O)(CCF)c1ccc(C(F)(F)F)cc1,[CH2]OC(O)(CCF)c1ccc(C(F)(F)F)cc1 + [H],4.238
methylthio,COC(O)(CCF)SC,[CH2]OC(O)(CCF)SC + [H],4.292
fluoromethyl,COC(O)(CF)CCF,[CH2]OC(O)(CF)CCF + [H],4.234
4-nitrophenyl,COC(O)(CCF)c1ccc([N+](=O)[O-])cc1,[CH2]OC(O)(CCF)c1ccc([N+](=O)[O-])cc1 + [H],4.231
H,COC(O)CCF,[CH2]OC(O)CCF + [H],4.214
methoxy,COC(O)(CCF)OC,[CH2]OC(O)(CCF)OC + [H],4.251

Deprotonation enthalpy:

substituent,molecule,product,deprotonation enthalpy (eV)
methoxy,COc1nc2ccc(SC)cc2[nH]1,COc1nc2ccc(SC)cc2[n-]1,14.566
methylsulfonyl,CSc1ccc2nc(S(C)(=O)=O)[nH]c2c1,CSc1ccc2nc(S(C)(=O)=O)[n-]c2c1,14.097
benzyl,CSc1ccc2nc(Cc3ccccc3)[nH]c2c1,CSc1ccc2nc(Cc3ccccc3)[n-]c2c1,14.543
acetoxy,CSc1ccc2nc(OC(C)=O)[nH]c2c1,CSc1ccc2nc(OC(C)=O)[n-]c2c1,14.251
carbamoyl,CSc1ccc2nc(C(N)=O)[nH]c2c1,CSc1ccc2nc(C(N)=O)[n-]c2c1,14.481
acetamido,CSc1ccc2nc(NC(C)=O)[nH]c2c1,CSc1ccc2nc(NC(C)=O)[n-]c2c1,14.366
methyl,CSc1ccc2nc(C)[nH]c2c1,CSc1ccc2nc(C)[n-]c2c1,14.634
hydroxymethyl,CSc1ccc2nc(CO)[nH]c2c1,CSc1ccc2nc(CO)[n-]c2c1,14.320
vinyl,C=Cc1nc2ccc(SC)cc2[nH]1,C=Cc1nc2ccc(SC)cc2[n-]1,14.493
dimethylamino,CSc1ccc2nc(N(C)C)[nH]c2c1,CSc1ccc2nc(N(C)C)[n-]c2c1,14.534
phenyl,CSc1ccc2nc(-c3ccccc3)[nH]c2c1,CSc1ccc2nc(-c3ccccc3)[n-]c2c1,14.371
tert-butyl,CSc1ccc2nc(C(C)(C)C)[nH]c2c1,CSc1ccc2nc(C(C)(C)C)[n-]c2c1,14.567
isopropyl,CSc1ccc2nc(C(C)C)[nH]c2c1,CSc1ccc2nc(C(C)C)[n-]c2c1,14.582
hydroxy,CSc1ccc2nc(O)[nH]c2c1,CSc1ccc2nc(O)[n-]c2c1,14.480
carboxy,CSc1ccc2nc(C(=O)O)[nH]c2c1,CSc1ccc2nc(C(=O)O)[n-]c2c1,14.130
amino,CSc1ccc2nc(N)[nH]c2c1,CSc1ccc2nc(N)[n-]c2c1,14.545
H,CSc1ccc2nc[nH]c2c1,CSc1ccc2nc[n-]c2c1,14.571
aminomethyl,CSc1ccc2nc(CN)[nH]c2c1,CSc1ccc2nc(CN)[n-]c2c1,14.572
fluoro,CSc1ccc2nc(F)[nH]c2c1,CSc1ccc2nc(F)[n-]c2c1,14.177
acetyl,CSc1ccc2nc(C(C)=O)[nH]c2c1,CSc1ccc2nc(C(C)=O)[n-]c2c1,14.468
chloro,CSc1ccc2nc(Cl)[nH]c2c1,CSc1ccc2nc(Cl)[n-]c2c1,14.205
mercapto,CSc1ccc2nc(S)[nH]c2c1,CSc1ccc2nc(S)[n-]c2c1,14.322
cyano,CSc1ccc2nc(C#N)[nH]c2c1,CSc1ccc2nc(C#N)[n-]c2c1,13.905
ethyl,CCc1nc2ccc(SC)cc2[nH]1,CCc1nc2ccc(SC)cc2[n-]1,14.613
bromo,CSc1ccc2nc(Br)[nH]c2c1,CSc1ccc2nc(Br)[n-]c2c1,14.189
methoxycarbonyl,COC(=O)c1nc2ccc(SC)cc2[nH]1,COC(=O)c1nc2ccc(SC)cc2[n-]1,14.451
cyclopropyl,CSc1ccc2nc(C3CC3)[nH]c2c1,CSc1ccc2nc(C3CC3)[n-]c2c1,14.581
trifluoromethyl,CSc1ccc2nc(C(F)(F)F)[nH]c2c1,CSc1ccc2nc(C(F)(F)F)[n-]c2c1,14.081
methylthio,CSc1ccc2nc(SC)[nH]c2c1,CSc1ccc2nc(SC)[n-]c2c1,14.445
formyl,CSc1ccc2nc(C=O)[nH]c2c1,CSc1ccc2nc(C=O)[n-]c2c1,14.340
ethynyl,C#Cc1nc2ccc(SC)cc2[nH]1,C#Cc1nc2ccc(SC)cc2[n-]1,14.369
nitro,CSc1ccc2nc([N+](=O)[O-])[nH]c2c1,CSc1ccc2nc([N+](=O)[O-])[n-]c2c1,13.926

substituent,molecule,product,deprotonation enthalpy (eV)
acetyl,CC(=O)CC(N)CBr,CC(=O)[CH-]C(N)CBr,15.388
methylsulfonyl,CS(=O)(=O)CC(N)CBr,CS(=O)(=O)[CH-]C(N)CBr,15.468
cyano,N#CCC(N)CBr,N#C[CH-]C(N)CBr,15.609
nitro,NC(CBr)C[N+](=O)[O-],NC([CH-][N+](=O)[O-])CBr,14.980
carbamoyl,NC(=O)CC(N)CBr,NC(=O)[CH-]C(N)CBr,15.785
methoxycarbonyl,COC(=O)CC(N)CBr,COC(=O)[CH-]C(N)CBr,15.565
formyl,NC(CBr)CC=O,NC([CH-]C=O)CBr,15.211
carboxy,NC(CBr)CC(=O)O,NC([CH-]C(=O)O)CBr,15.473